One bond to hydrogen stretched or pressed, calculated positions (Å) and forces (kJ/mol/Å, ±0.9). Atoms in the order of the SMILES, hydrogens last

| molecule | bond | relaxed length (Å) | length (Å) | force on H, away from its neighbour (kJ/mol/Å) | energy above the relaxed shape (kJ/mol) |
| --- | --- | --- | --- | --- | --- |
| CC#C/C=C\C(C)=O | C1–H10 | 1.087 | 1.001 | 360.1 | 14.4 |
| CC(=O)CC[C@](O)(Br)C#N | C1–H11 | 1.085 | 0.955 | 628.7 | 35.9 |
| C=CC[C@H](N)N(C)C | C4–H14 | 1.093 | 1.310 | -368.2 | 49.5 |
| C=CC[C@H](F)Cl | C1–H8 | 1.081 | 0.995 | 376.8 | 15.1 |
| C#C[C@H]1CN1C=C | C6–H12 | 1.082 | 1.298 | -401.9 | 53.2 |
| O=C(/C=C/O)Cc1ccccc1 | C10–H20 | 1.081 | 1.298 | -404.9 | 53.8 |
| C#C/C=C/C=C/C1CC1 | C7–H15 | 1.083 | 1.298 | -389.7 | 51.9 |
| C[S@](=O)[C@@H](O)/C=C/c1ccco1 | C9–H20 | 1.076 | 1.291 | -420.3 | 55.0 |

CC#C/C=C\C(C)=O

atom x y z Fx Fy Fz
C1 1.721 -0.568 2.442 24.6 299.0 -159.7
C2 1.248 -0.699 1.069 1.1 5.2 -1.9
C3 0.831 -0.781 -0.062 -1.6 0.2 -4.4
C4 0.413 -0.947 -1.411 2.7 -2.6 0.7
C5 -0.582 -0.308 -2.056 -0.9 -0.1 -3.4
C6 -1.505 0.733 -1.547 1.5 -1.5 0.8
C7 -1.406 1.223 -0.129 -1.5 1.6 2.0
O8 -2.344 1.177 -2.310 -1.6 1.1 -1.1
H9 1.130 0.169 2.983 1.3 5.8 -3.4
H10 1.653 -1.443 2.923 -24.4 -315.1 172.6
H11 2.763 -0.251 2.460 -1.0 5.6 -3.3
H12 0.975 -1.682 -1.975 -1.2 1.1 0.9
H13 -0.764 -0.562 -3.092 0.0 0.6 1.3
H14 -1.539 0.398 0.569 -0.5 -0.5 -0.1
H15 -0.419 1.640 0.062 0.5 0.5 -0.3
H16 -2.171 1.978 0.029 1.0 -0.9 -0.6

CC(=O)CC[C@](O)(Br)C#N

atom x y z Fx Fy Fz
C1 1.408 -1.663 -1.742 -246.8 -170.5 520.8
C2 0.970 -0.462 -0.956 -5.3 -3.4 10.8
O3 1.263 0.667 -1.302 1.2 -5.4 -2.5
C4 0.157 -0.729 0.291 -0.6 1.1 1.5
C5 0.042 0.472 1.226 -0.8 2.4 -2.4
C6 -1.082 1.428 0.831 3.5 -1.1 -0.4
O7 -1.024 1.868 -0.462 -2.1 0.9 0.9
Br8 -1.004 2.959 2.107 0.0 0.2 0.1
C9 -2.395 0.805 1.055 -1.2 -0.3 0.1
N10 -3.389 0.238 1.225 -0.5 -0.2 0.1
H11 1.798 -1.391 -2.570 256.5 179.8 -545.1
H12 0.561 -2.325 -1.921 -1.0 -0.6 8.3
H13 2.138 -2.225 -1.160 -4.2 -2.6 7.5
H14 0.612 -1.571 0.815 0.3 1.1 -1.1
H15 -0.830 -1.083 -0.026 0.8 0.2 0.0
H16 0.971 1.041 1.225 -1.3 -0.8 0.4
H17 -0.145 0.141 2.245 0.0 -0.5 1.3
H18 -0.103 1.790 -0.766 1.6 -0.6 -0.2

C=CC[C@H](N)N(C)C

atom x y z Fx Fy Fz
C1 -3.277 -1.000 0.870 -3.3 -1.6 0.4
C2 -1.972 -1.264 0.812 1.0 -0.9 1.8
C3 -0.905 -0.218 0.889 -8.1 0.2 -17.1
C4 -0.010 -0.222 -0.349 -178.3 -10.0 -241.7
N5 0.766 -1.457 -0.354 -18.0 10.1 -23.7
N6 0.726 1.040 -0.458 -18.7 -12.0 -28.4
C7 1.669 1.273 0.620 0.8 -3.9 4.7
C8 1.393 1.161 -1.741 1.2 1.8 -0.1
H9 -4.012 -1.789 0.801 1.6 2.0 -0.1
H10 -3.642 0.012 0.987 0.5 0.4 0.5
H11 -1.634 -2.284 0.684 0.8 -0.1 -0.6
H12 -0.284 -0.403 1.772 1.9 -0.7 -2.9
H13 -1.351 0.771 0.998 0.8 -0.8 -1.1
H14 -0.782 -0.264 -1.406 217.7 11.3 296.7
H15 1.400 -1.489 0.433 0.7 3.2 5.8
H16 1.318 -1.546 -1.197 -0.8 -0.3 1.3
H17 1.163 1.245 1.582 0.1 0.7 1.1
H18 2.104 2.264 0.499 -1.5 0.3 -1.1
H19 2.497 0.549 0.635 0.8 -0.8 0.3
H20 0.676 0.996 -2.544 0.0 -0.6 2.2
H21 2.227 0.452 -1.867 -0.3 -0.1 0.2
H22 1.799 2.166 -1.845 1.5 1.8 1.5

C=CC[C@H](F)Cl

atom x y z Fx Fy Fz
C1 1.039 -0.784 1.540 -76.3 -306.5 -178.2
C2 0.142 -0.820 0.556 3.1 -12.6 0.5
C3 -0.619 0.380 0.087 0.9 2.9 -0.2
C4 -0.290 0.757 -1.340 -0.2 -2.1 1.9
F5 -0.952 1.903 -1.672 -0.8 0.9 0.0
Cl6 -0.785 -0.517 -2.478 0.1 0.6 -0.3
H7 1.567 -1.674 1.849 -3.0 -4.3 -4.1
H8 1.245 0.062 2.022 78.1 320.1 182.7
H9 -0.064 -1.754 0.049 -1.8 0.6 -1.5
H10 -0.376 1.245 0.706 -0.6 0.3 -0.5
H11 -1.695 0.211 0.143 -0.4 0.1 -0.1
H12 0.772 0.918 -1.501 0.7 0.0 -0.3

C#C[C@H]1CN1C=C

atom x y z Fx Fy Fz
C1 -2.050 -1.739 0.107 1.9 4.3 1.4
C2 -1.640 -0.607 0.179 -1.7 -2.9 -0.6
C3 -1.164 0.752 0.230 0.4 -0.5 1.4
C4 0.032 1.073 1.068 -0.7 -7.8 3.3
N5 0.129 1.097 -0.376 -3.2 -9.5 -25.9
C6 0.865 0.087 -1.022 -155.6 -106.4 -300.0
C7 2.052 -0.362 -0.618 -5.6 -10.9 -22.5
H8 -2.404 -2.738 0.059 -0.4 -0.5 -0.6
H9 -1.921 1.512 0.099 0.3 0.2 -0.2
H10 0.493 0.237 1.579 -0.8 1.0 -0.2
H11 0.089 2.032 1.561 1.3 2.1 -0.5
H12 0.322 -0.325 -2.127 167.7 127.7 342.2
H13 2.512 -0.009 0.294 -3.7 2.3 0.9
H14 2.592 -1.079 -1.217 0.3 0.9 1.4

O=C(/C=C/O)Cc1ccccc1

atom x y z Fx Fy Fz
O1 -0.954 0.996 -2.688 -0.4 0.5 -0.6
C2 -0.457 1.117 -1.584 -0.7 -0.8 0.4
C3 0.991 1.272 -1.368 0.1 0.3 2.8
C4 1.815 1.351 -2.419 2.9 0.5 -3.7
O5 3.152 1.497 -2.375 -2.4 -0.6 0.3
C6 -1.316 1.104 -0.330 -1.3 0.7 -0.1
C7 -0.956 -0.055 0.564 0.2 1.9 -1.7
C8 -0.362 0.143 1.807 -1.9 -0.2 -3.7
C9 -0.006 -0.940 2.606 10.3 -14.6 20.9
C10 -0.241 -2.236 2.165 92.4 -282.6 207.1
C11 -0.835 -2.444 0.924 3.5 -23.1 7.5
C12 -1.188 -1.361 0.129 0.6 4.5 3.1
H13 1.367 1.316 -0.353 0.0 0.1 -0.5
H14 1.437 1.301 -3.431 0.5 -0.2 1.7
H15 3.438 1.521 -1.458 0.2 0.1 -0.4
H16 -2.355 1.048 -0.650 0.6 0.0 0.1
H17 -1.166 2.043 0.207 0.2 -0.5 0.0
H18 -0.182 1.152 2.157 0.0 -2.3 0.4
H19 0.453 -0.770 3.571 -1.8 0.7 -2.4
H20 0.090 -3.248 2.907 -103.6 315.8 -231.3
H21 -1.023 -3.450 0.575 0.1 1.5 -0.2
H22 -1.645 -1.524 -0.838 0.6 -1.6 0.4

C#C/C=C/C=C/C1CC1

atom x y z Fx Fy Fz
C1 -5.034 -1.144 -0.126 -1.1 -0.6 -0.2
C2 -3.935 -0.659 -0.262 -2.1 0.0 0.3
C3 -2.656 -0.068 -0.444 4.2 2.0 -1.7
C4 -1.574 -0.406 0.284 0.5 -0.5 -0.3
C5 -0.275 0.204 0.103 -2.7 5.2 -3.8
C6 0.796 -0.127 0.840 14.7 5.3 17.7
C7 2.155 0.433 0.689 146.8 103.7 293.6
C8 3.117 -0.202 -0.289 7.3 4.6 15.0
C9 2.573 1.175 -0.544 4.3 6.6 10.6
H10 -5.996 -1.574 -0.002 0.7 0.1 0.1
H11 -2.569 0.692 -1.212 -0.5 -1.7 1.6
H12 -1.671 -1.167 1.050 0.4 0.1 -0.2
H13 -0.191 0.967 -0.663 -0.3 -0.4 1.6
H14 0.676 -0.879 1.613 0.3 -1.5 -0.2
H15 2.700 0.828 1.799 -166.6 -118.8 -331.7
H16 2.732 -1.006 -0.897 -2.8 -3.2 0.8
H17 4.150 -0.300 0.007 -0.6 -0.1 -2.1
H18 1.854 1.282 -1.342 -2.4 1.0 0.7
H19 3.238 2.015 -0.419 -0.4 -1.7 -1.7

C[S@](=O)[C@@H](O)/C=C/c1ccco1

atom x y z Fx Fy Fz
C1 -3.457 -0.926 2.262 -2.0 2.4 0.2
S2 -2.412 0.229 1.371 -0.3 -0.5 1.2
O3 -3.079 0.450 0.052 -0.3 0.1 -0.4
C4 -1.093 -1.012 0.900 -2.7 0.4 -1.8
O5 -1.647 -1.762 -0.127 2.2 -1.0 1.8
C6 0.137 -0.252 0.537 2.3 0.0 -1.9
C7 0.631 -0.224 -0.706 0.2 0.7 0.7
C8 1.805 0.513 -1.101 -16.3 -15.5 -8.6
C9 2.436 0.637 -2.303 -106.3 -166.0 -331.4
C10 3.553 1.502 -2.088 4.3 -2.3 -20.0
C11 3.517 1.835 -0.776 -0.4 0.8 3.8
O12 2.462 1.244 -0.155 0.1 0.3 -2.3
H13 -3.606 -1.809 1.645 0.1 -0.1 -0.4
H14 -2.979 -1.176 3.208 0.3 -0.5 0.7
H15 -4.402 -0.419 2.444 2.0 -1.2 -0.7
H16 -0.930 -1.646 1.774 0.6 -0.7 0.9
H17 -2.246 -1.149 -0.598 -1.1 1.2 -0.8
H18 0.616 0.306 1.332 0.0 0.4 0.7
H19 0.144 -0.794 -1.486 1.0 0.8 0.0
H20 2.071 0.075 -3.406 117.1 182.1 360.2
H21 4.279 1.830 -2.809 0.2 0.2 0.5
H22 4.138 2.455 -0.155 -0.8 -1.4 -1.9